Isomers, computed (isolated molecules, 298.15 K)

C8H14S (±1.7 kJ/mol):

{"isomer": "C1CC[C@@H]2CSC[C@H]2C1", "relative_enthalpy_kj_per_mol": 0}
{"isomer": "C=C[C@@]1(C)CCCSC1", "relative_enthalpy_kj_per_mol": 76}
{"isomer": "C1CC[C@@H]2CS[C@@H]2CC1", "relative_enthalpy_kj_per_mol": 79}
{"isomer": "C=CC1(SC)CCCC1", "relative_enthalpy_kj_per_mol": 95}

C12H9N3O4S (±4 kJ/mol):

{"isomer": "COC(=O)c1cc(C#N)cnc1C(=O)N1CO[C@@H]2S[C@@H]21", "relative_enthalpy_kj_per_mol": 0}
{"isomer": "Cc1cc2nc(S(C)(=O)=O)cnc2cc1C(=O)OC#N", "relative_enthalpy_kj_per_mol": 0}

C11H11Cl3N3O2P (±1.3 kJ/mol):

{"isomer": "C=C(C[P@@](C)c1c(Cl)nc(Cl)c(Cl)c1/C=N\\O)C(N)=O", "relative_enthalpy_kj_per_mol": 0}
{"isomer": "C=C(C[P@@](C)c1c(Cl)nc(Cl)c(Cl)c1/C=N/O)C(N)=O", "relative_enthalpy_kj_per_mol": 8}